Geometry and vibrations (calculated, isolated molecules, Å, at the energy minimum):

**CC(=O)Nc1csc([N+](=O)[O-])n1, C5H5N3O3S**

Frequencies (harmonic, cm-1): 19, 55, 62, 92, 122, 192, 203, 302, 304, 347, 422, 497, 503, 520, 558, 627, 689, 701, 740, 759, 791, 839, 892, 966, 1010, 1039, 1060, 1148, 1197, 1248, 1337, 1383, 1410, 1475, 1482, 1498, 1564, 1587, 1608, 1761, 3061, 3140, 3162, 3292, 3644
Zero-point energy: 70.5 kcal/mol
Entropy at 298.15 K (vibrations below 60 cm^-1 counted as 60): 448.3 J/(mol K)
Rotational constants (GHz): 2.239, 0.424, 0.357

17
CC(=O)Nc1csc([N+](=O)[O-])n1
O 0.582 1.827 1.741
N -2.431 -1.887 -2.396
C 2.773 0.868 1.656
S -2.842 0.252 -0.745
H -1.520 1.605 0.833
H 2.862 0.999 2.731
O -3.618 -1.717 -2.652
O -1.706 -2.739 -2.868
H 3.218 -0.079 1.362
H 1.527 -0.631 0.006
C 1.319 0.979 1.281
H 3.316 1.678 1.172
C -1.862 -0.960 -1.428
N 0.888 0.060 0.360
C -0.402 -0.018 -0.148
N -0.625 -1.013 -1.055
C -1.482 0.776 0.150

**S[C@@H]1CO[C@@H]2OCC[C@@H]21, C6H10O2S**

Frequencies (harmonic, cm-1): 73, 165, 183, 193, 228, 310, 386, 492, 556, 581, 636, 789, 793, 864, 903, 926, 938, 967, 991, 1004, 1031, 1040, 1094, 1121, 1149, 1167, 1213, 1234, 1247, 1267, 1286, 1304, 1328, 1342, 1364, 1370, 1396, 1405, 1497, 1523, 1531, 2707, 3005, 3035, 3067, 3075, 3088, 3104, 3123, 3130, 3133
Zero-point energy: 99.1 kcal/mol
Entropy at 298.15 K (vibrations below 60 cm^-1 counted as 60): 374.5 J/(mol K)
Rotational constants (GHz): 2.452, 1.173, 0.893

19
S[C@@H]1CO[C@@H]2OCC[C@@H]21
H -0.224 0.101 -3.592
H 1.879 0.308 1.481
H -1.783 -0.495 2.410
H 0.530 1.810 0.151
C 0.492 0.221 -1.345
O 0.165 -0.752 1.883
H -1.806 1.501 0.539
H 1.367 -1.743 -1.813
C 0.210 0.775 0.056
C -1.217 0.587 0.581
H -1.739 -0.185 0.015
C 1.055 -0.171 0.952
O 1.613 -1.154 0.126
S -0.876 0.506 -2.497
H -0.757 0.929 2.674
H 1.386 0.697 -1.743
C 0.798 -1.238 -1.037
H -0.122 -1.794 -0.838
C -0.970 0.095 1.996

**S[C@@H]1CO[C@@H]2OCC[C@H]21, C6H10O2S**

Frequencies (harmonic, cm-1): 85, 92, 143, 177, 235, 287, 368, 440, 531, 548, 640, 672, 800, 834, 898, 924, 929, 971, 981, 1007, 1026, 1083, 1137, 1156, 1178, 1192, 1200, 1216, 1239, 1258, 1289, 1294, 1320, 1362, 1371, 1410, 1421, 1441, 1506, 1522, 1531, 2692, 2909, 3026, 3058, 3062, 3066, 3070, 3111, 3112, 3137
Zero-point energy: 98.6 kcal/mol
Entropy at 298.15 K (vibrations below 60 cm^-1 counted as 60): 383.7 J/(mol K)
Rotational constants (GHz): 2.572, 1.025, 0.777

19
S[C@@H]1CO[C@@H]2OCC[C@H]21
C -0.748 -1.175 0.489
O 1.697 1.198 -0.414
H -0.585 0.225 -2.151
H -0.441 0.896 0.821
H -0.713 -1.906 -0.321
C 1.156 -0.049 -0.104
C 0.744 1.779 -1.341
H 0.560 2.799 -1.010
C 0.410 -1.439 1.502
O 1.529 -0.602 1.125
C -0.325 0.186 -0.005
H 0.715 -2.485 1.499
S -2.398 -1.366 1.190
C -0.556 0.915 -1.308
H 0.109 -1.159 2.511
H 1.395 -0.763 -0.912
H -1.451 1.531 -1.332
H -2.283 -0.390 2.099
H 1.186 1.806 -2.337

**S[C@@H]1CO[C@H]2OCC[C@@H]21, C6H10O2S**

Frequencies (harmonic, cm-1): 83, 86, 151, 202, 239, 283, 394, 431, 554, 640, 658, 692, 739, 838, 863, 899, 931, 946, 984, 1015, 1054, 1085, 1099, 1152, 1177, 1185, 1216, 1231, 1236, 1248, 1269, 1294, 1314, 1366, 1374, 1406, 1419, 1436, 1506, 1519, 1532, 2700, 2944, 3032, 3038, 3062, 3072, 3109, 3111, 3125, 3134
Zero-point energy: 98.7 kcal/mol
Entropy at 298.15 K (vibrations below 60 cm^-1 counted as 60): 381.1 J/(mol K)
Rotational constants (GHz): 2.307, 1.190, 0.895

19
S[C@@H]1CO[C@H]2OCC[C@@H]21
H 1.311 -0.686 -1.420
C 0.279 0.431 0.112
H 1.044 0.225 2.155
O -1.888 0.157 0.797
H 0.122 1.487 0.353
C -1.078 -0.318 1.888
C 0.427 -0.300 1.433
C 1.022 0.341 -1.201
H -1.384 -1.330 2.161
H 2.274 -1.726 0.972
C -1.075 -0.050 -0.323
H 1.899 0.980 -1.275
H -1.251 0.343 2.733
O -1.378 0.702 -1.455
H -1.065 -1.123 -0.573
S 1.011 -2.016 1.307
C -0.115 0.815 -2.160
H 0.000 1.859 -2.440
H -0.156 0.208 -3.064

**O=[N+]([O-])c1ccc([C@@H]2O[C@H]2F)cc1, C8H6FNO3**

Frequencies (harmonic, cm-1): 41, 58, 64, 132, 168, 250, 275, 347, 379, 418, 470, 500, 530, 577, 636, 684, 702, 763, 820, 849, 857, 873, 895, 973, 987, 1002, 1034, 1070, 1120, 1133, 1155, 1170, 1195, 1239, 1277, 1322, 1342, 1363, 1387, 1434, 1488, 1540, 1588, 1655, 1657, 3159, 3174, 3190, 3206, 3236, 3237
Zero-point energy: 83.8 kcal/mol
Entropy at 298.15 K (vibrations below 60 cm^-1 counted as 60): 432.7 J/(mol K)
Rotational constants (GHz): 2.863, 0.337, 0.313

19
O=[N+]([O-])c1ccc([C@@H]2O[C@H]2F)cc1
O 2.060 0.611 -3.614
O -1.142 -0.930 2.793
C -1.915 0.185 2.538
H 1.223 1.825 0.900
F -2.342 0.851 3.630
C -0.031 -1.093 -1.311
C -0.498 0.224 2.193
H -0.353 -1.902 -1.947
C -0.460 -0.982 0.004
C 1.301 0.921 -1.037
H 1.983 1.637 -1.465
H 0.144 0.764 2.879
C 0.869 1.015 0.277
H -1.124 -1.723 0.424
H -2.703 0.087 1.803
C 0.838 -0.134 -1.808
O 0.874 -1.185 -3.858
C -0.018 0.074 0.800
N 1.293 -0.245 -3.200

**CC(C)CNC(=O)OCBr, C6H12BrNO2**

Frequencies (harmonic, cm-1): 26, 33, 59, 68, 79, 219, 230, 251, 280, 294, 320, 379, 415, 434, 440, 599, 638, 677, 783, 834, 853, 933, 945, 966, 978, 998, 1070, 1157, 1169, 1193, 1206, 1252, 1291, 1309, 1334, 1344, 1384, 1404, 1413, 1427, 1473, 1481, 1496, 1502, 1512, 1520, 1560, 1815, 3024, 3028, 3038, 3054, 3098, 3103, 3113, 3115, 3118, 3132, 3221, 3672
Zero-point energy: 115.5 kcal/mol
Entropy at 298.15 K (vibrations below 60 cm^-1 counted as 60): 465.4 J/(mol K)
Rotational constants (GHz): 3.142, 0.295, 0.287

22
CC(C)CNC(=O)OCBr
C 1.831 -1.477 -1.793
H 2.621 -1.956 -1.211
H -0.237 -0.097 1.842
H -0.107 -0.613 -1.506
H 1.531 -2.171 -2.577
C 0.650 -1.120 -0.902
Br -1.535 4.320 2.215
O -0.546 2.086 -0.388
H 1.837 -0.612 0.823
C -2.421 2.825 1.328
C 1.108 -0.133 0.168
C 0.037 -2.365 -0.278
H 2.252 -0.591 -2.268
O -1.719 1.639 1.515
C -0.709 1.422 0.605
N 0.033 0.373 0.998
H -0.306 -3.057 -1.047
H -2.484 3.095 0.281
H 1.588 0.725 -0.301
H -0.817 -2.121 0.352
H 0.776 -2.888 0.334
H -3.383 2.716 1.809